## Geometry, calculated (isolated molecules, Å, at the energy minimum)

### C=C[C@H](O/C=C\C=O)c1ccccc1, C12H12O2

Rotational constants (GHz): 1.112, 0.384, 0.327

26
C12H12O2
C -1.018 2.815 -0.507
C -1.607 1.628 -0.624
C -0.885 0.318 -0.741
O -1.539 -0.562 0.194
C -1.172 -1.855 0.105
C -1.716 -2.814 0.871
C -2.756 -2.552 1.860
O -3.243 -3.418 2.560
C 0.597 0.399 -0.488
C 1.484 0.438 -1.559
C 2.853 0.553 -1.336
C 3.340 0.619 -0.036
C 2.456 0.573 1.039
C 1.089 0.467 0.815
H -1.608 3.718 -0.453
H 0.057 2.914 -0.466
H -2.687 1.551 -0.662
H -1.052 -0.085 -1.747
H -0.397 -2.080 -0.620
H -1.374 -3.831 0.753
H -3.091 -1.507 1.945
H 1.103 0.380 -2.571
H 3.535 0.583 -2.173
H 4.403 0.701 0.141
H 2.832 0.619 2.051
H 0.399 0.430 1.647

### C=C[C@H](O/C=C\CC#N)C(=O)OC, C9H11NO3

Rotational constants (GHz): 1.078, 0.607, 0.460

24
C9H11NO3
C 2.177 -1.720 -1.876
C 2.014 -0.402 -1.808
C 1.479 0.313 -0.602
O 1.098 -0.622 0.381
C 0.934 -0.084 1.625
C -0.105 -0.403 2.391
C -1.215 -1.294 1.912
C -2.484 -0.565 1.830
N -3.475 0.025 1.755
C 0.332 1.223 -1.041
O 0.525 2.213 -1.700
O -0.857 0.789 -0.638
C -1.964 1.620 -1.036
H 2.567 -2.177 -2.773
H 1.929 -2.358 -1.042
H 2.257 0.244 -2.641
H 2.251 0.985 -0.209
H 1.719 0.588 1.956
H -0.157 0.008 3.388
H -0.979 -1.673 0.920
H -1.355 -2.145 2.579
H -2.834 1.185 -0.560
H -2.056 1.615 -2.118
H -1.803 2.637 -0.692